Calculated positions (bohr), relaxed molecules. Atoms in the order of the SMILES, hydrogens last

C#CCCC(OC)(OC)c1ccccc1:

| atom | x (bohr) | y (bohr) | z (bohr) |
| --- | --- | --- | --- |
| C1 | 0.174 | 7.979 | -4.160 |
| C2 | 0.100 | 6.257 | -2.672 |
| C3 | -0.014 | 4.130 | -0.916 |
| C4 | -1.046 | 1.756 | -2.191 |
| C5 | -1.315 | -0.454 | -0.355 |
| O6 | -2.394 | -2.405 | -1.815 |
| C7 | -2.841 | -4.684 | -0.468 |
| O8 | -2.856 | 0.151 | 1.731 |
| C9 | -5.334 | 0.959 | 1.109 |
| C10 | 1.237 | -1.234 | 0.706 |
| C11 | 2.981 | -2.357 | -0.923 |
| C12 | 5.357 | -3.054 | -0.055 |
| C13 | 6.019 | -2.629 | 2.456 |
| C14 | 4.289 | -1.512 | 4.082 |
| C15 | 1.904 | -0.814 | 3.213 |
| H16 | 0.251 | 9.504 | -5.462 |
| H17 | 1.871 | 3.761 | -0.168 |
| H18 | -1.198 | 4.634 | 0.695 |
| H19 | -2.880 | 2.136 | -3.045 |
| H20 | 0.210 | 1.174 | -3.714 |
| H21 | -1.079 | -5.511 | 0.211 |
| H22 | -3.733 | -5.964 | -1.800 |
| H23 | -4.093 | -4.367 | 1.138 |
| H24 | -6.204 | -0.295 | -0.274 |
| H25 | -6.408 | 0.907 | 2.857 |
| H26 | -5.343 | 2.887 | 0.373 |
| H27 | 2.451 | -2.711 | -2.866 |
| H28 | 6.688 | -3.931 | -1.331 |
| H29 | 7.867 | -3.172 | 3.135 |
| H30 | 4.788 | -1.181 | 6.035 |
| H31 | 0.553 | 0.047 | 4.477 |

CO/C(CC(C)=O)=N\Cc1ccc(N)cc1:

| atom | x (bohr) | y (bohr) | z (bohr) |
| --- | --- | --- | --- |
| C1 | -1.096 | 4.008 | -5.047 |
| O2 | -0.839 | 3.464 | -2.418 |
| C3 | 1.519 | 3.397 | -1.389 |
| C4 | 3.732 | 3.040 | -3.127 |
| C5 | 3.804 | 0.353 | -4.172 |
| C6 | 3.459 | -1.751 | -2.293 |
| O7 | 4.109 | -0.024 | -6.409 |
| N8 | 1.853 | 3.385 | 0.982 |
| C9 | -0.391 | 3.362 | 2.601 |
| C10 | -1.234 | 0.669 | 2.968 |
| C11 | 0.181 | -0.973 | 4.468 |
| C12 | -0.478 | -3.497 | 4.719 |
| C13 | -2.597 | -4.454 | 3.469 |
| N14 | -3.204 | -7.022 | 3.627 |
| C15 | -4.021 | -2.825 | 1.966 |
| C16 | -3.337 | -0.301 | 1.719 |
| H17 | -0.406 | 5.901 | -5.471 |
| H18 | -3.108 | 3.920 | -5.430 |
| H19 | -0.114 | 2.633 | -6.217 |
| H20 | 3.757 | 4.351 | -4.709 |
| H21 | 5.416 | 3.324 | -1.980 |
| H22 | 1.489 | -1.796 | -1.680 |
| H23 | 4.580 | -1.409 | -0.600 |
| H24 | 3.952 | -3.543 | -3.162 |
| H25 | 0.156 | 4.186 | 4.405 |
| H26 | -1.933 | 4.480 | 1.809 |
| H27 | 1.836 | -0.263 | 5.441 |
| H28 | 0.651 | -4.741 | 5.886 |
| H29 | -5.042 | -7.403 | 3.326 |
| H30 | -2.586 | -7.867 | 5.215 |
| H31 | -5.662 | -3.542 | 0.976 |
| H32 | -4.450 | 0.933 | 0.528 |

C[S@](=O)[C@@H]1C(=O)N[C@@H]1CN:

| atom | x (bohr) | y (bohr) | z (bohr) |
| --- | --- | --- | --- |
| C1 | -5.034 | 0.749 | -1.886 |
| S2 | -1.695 | 1.303 | -1.932 |
| O3 | -0.688 | 0.213 | -4.316 |
| C4 | -1.020 | -0.928 | 0.550 |
| C5 | -1.713 | 0.114 | 3.184 |
| O6 | -3.655 | 0.647 | 4.240 |
| N7 | 0.769 | 0.223 | 3.852 |
| C8 | 1.749 | -0.963 | 1.538 |
| C9 | 3.768 | 0.516 | 0.148 |
| N10 | 4.546 | -0.904 | -2.074 |
| H11 | -5.368 | -1.195 | -2.475 |
| H12 | -5.882 | 2.054 | -3.226 |
| H13 | -5.732 | 1.090 | 0.021 |
| H14 | -1.831 | -2.751 | 0.051 |
| H15 | 1.565 | 0.533 | 5.553 |
| H16 | 2.405 | -2.892 | 1.831 |
| H17 | 3.078 | 2.433 | -0.237 |
| H18 | 5.388 | 0.702 | 1.411 |
| H19 | 6.155 | -0.177 | -2.797 |
| H20 | 3.196 | -0.769 | -3.431 |